Calculated conformers (gas phase, atoms numbered as in the SMILES, hydrogens last, machine-learned potential, ±0.4 kJ/mol):

**CC(C)(C)[C@@H]1SCSCCC[C@@H]1NC(=O)c1nnncc1F**

conformer  shape                                                                              relative energy (kJ/mol)
1          C1-C2-C5-S6 58°; C11-C12-N13-C14 111°; C12-N13-C14-O15 1°; N13-C14-C16-N17 1°      0.00
2          C1-C2-C5-S6 172°; C11-C12-N13-C14 105°; C12-N13-C14-O15 3°; N13-C14-C16-N17 -3°    7.61
3          C1-C2-C5-S6 -55°; C11-C12-N13-C14 103°; C12-N13-C14-O15 1°; N13-C14-C16-N17 2°     8.93
4          C1-C2-C5-S6 -61°; C11-C12-N13-C14 86°; C12-N13-C14-O15 3°; N13-C14-C16-N17 -144°   22.16
5          C1-C2-C5-S6 -173°; C11-C12-N13-C14 156°; C12-N13-C14-O15 -2°; N13-C14-C16-N17 -8°  24.73

**CC(C)(C)[C@@H]1SCSCCC[C@H]1NC(=O)c1nnncc1F**

conformer  shape                                                                                                            relative energy (kJ/mol)
1          C1-C2-C5-S6 -167°; C11-C12-N13-C14 -109°; C12-N13-C14-O15 -2°; N13-C14-C16-N17 1°                                0.00
2          C1-C2-C5-S6 -145°; C11-C12-N13-C14 -81°; C12-N13-C14-O15 -3°; N13-C14-C16-N17 -2°                                9.39
3          C1-C2-C5-S6 -170°; C11-C12-N13-C14 -101°; C12-N13-C14-O15 -5°; N13-C14-C16-N17 2°                                9.61
4          C1-C2-C5-S6 54°; C11-C12-N13-C14 23°; C12-N13-C14-O15 0°; N13-C14-C16-N17 -6°; hydrogen bond N13-H···N17 2.11 Å  19.44
5          C1-C2-C5-S6 70°; C11-C12-N13-C14 -83°; C12-N13-C14-O15 -2°; N13-C14-C16-N17 -3°                                  21.04

**C=COCSC**

conformer  shape                                                   relative energy (kJ/mol)
1          C1-C2-O3-C4 2°; C2-O3-C4-S5 -78°; O3-C4-S5-C6 -67°      0.00
2          C1-C2-O3-C4 2°; C2-O3-C4-S5 179°; O3-C4-S5-C6 -68°      2.08
3          C1-C2-O3-C4 176°; C2-O3-C4-S5 69°; O3-C4-S5-C6 62°      2.20
4          C1-C2-O3-C4 -3°; C2-O3-C4-S5 100°; O3-C4-S5-C6 -79°     10.67
5          C1-C2-O3-C4 -167°; C2-O3-C4-S5 -177°; O3-C4-S5-C6 -68°  11.54

**OCCc1ccc(-c2ccco2)o1**

conformer  shape                                                                       relative energy (kJ/mol)
1          H14-O1-C2-C3 55°; O1-C2-C3-C4 -63°; C2-C3-C4-C5 102°; C6-C7-C8-C9 -179°     0.00
2          H14-O1-C2-C3 -54°; O1-C2-C3-C4 70°; C2-C3-C4-C5 117°; C6-C7-C8-C9 178°      0.95
3          H14-O1-C2-C3 180°; O1-C2-C3-C4 -179°; C2-C3-C4-C5 -110°; C6-C7-C8-C9 -178°  5.33
4          H14-O1-C2-C3 67°; O1-C2-C3-C4 176°; C2-C3-C4-C5 109°; C6-C7-C8-C9 179°      6.43
5          H14-O1-C2-C3 171°; O1-C2-C3-C4 -67°; C2-C3-C4-C5 114°; C6-C7-C8-C9 178°     6.87

**CC[C@@H]1CC[C@@H](OC)[C@@H](CN)[C@@H]1OC**

conformer  shape                                                                                                                                                                                                             relative energy (kJ/mol)
1          C1-C2-C3-C4 -66°; C5-C6-O7-C8 -159°; C6-C9-C10-N11 -78°; C9-C10-N11-H32 -173°; C9-C12-O13-C14 81°; C2 on C3 equatorial; O7 on C6 equatorial; C10 on C9 axial; O13 on C12 axial; hydrogen bond N11-H···O7 2.27 Å   0.00
2          C1-C2-C3-C4 -65°; C5-C6-O7-C8 -85°; C6-C9-C10-N11 -59°; C9-C10-N11-H32 170°; C9-C12-O13-C14 168°; C2 on C3 axial; O7 on C6 axial; C10 on C9 equatorial; O13 on C12 equatorial                                     0.77
3          C1-C2-C3-C4 -67°; C5-C6-O7-C8 -75°; C6-C9-C10-N11 -154°; C9-C10-N11-H32 -51°; C9-C12-O13-C14 168°; C2 on C3 axial; O7 on C6 axial; C10 on C9 equatorial; O13 on C12 equatorial; hydrogen bond N11-H···O13 2.22 Å  1.59
4          C1-C2-C3-C4 -64°; C5-C6-O7-C8 -70°; C6-C9-C10-N11 80°; C9-C10-N11-H32 177°; C9-C12-O13-C14 148°; C2 on C3 axial; O7 on C6 axial; C10 on C9 equatorial; O13 on C12 equatorial; hydrogen bond N11-H···O7 2.21 Å     2.15
5          C1-C2-C3-C4 -155°; C5-C6-O7-C8 -76°; C6-C9-C10-N11 81°; C9-C10-N11-H32 -47°; C9-C12-O13-C14 161°; C2 on C3 axial; O7 on C6 axial; C10 on C9 equatorial; O13 on C12 equatorial; hydrogen bond N11-H···O7 2.25 Å    4.82

**CC[C@@H]1CC[C@@H](OC)[C@@H](CN)[C@H]1OC**

conformer  shape                                                                                                                                                                                                                  relative energy (kJ/mol)
1          C1-C2-C3-C4 -63°; C5-C6-O7-C8 -75°; C6-C9-C10-N11 -162°; C9-C10-N11-H32 -72°; C9-C12-O13-C14 -73°; C2 on C3 equatorial; O7 on C6 equatorial; C10 on C9 axial; O13 on C12 equatorial; hydrogen bond N11-H···O13 2.27 Å  0.00
2          C1-C2-C3-C4 -63°; C5-C6-O7-C8 -158°; C6-C9-C10-N11 -77°; C9-C10-N11-H32 -62°; C9-C12-O13-C14 -67°; C2 on C3 equatorial; O7 on C6 equatorial; C10 on C9 axial; O13 on C12 equatorial                                    2.92
3          C1-C2-C3-C4 -150°; C5-C6-O7-C8 -71°; C6-C9-C10-N11 -90°; C9-C10-N11-H32 64°; C9-C12-O13-C14 -60°; C2 on C3 equatorial; O7 on C6 equatorial; C10 on C9 axial; O13 on C12 equatorial; hydrogen bond N11-H···O7 2.28 Å    3.14
4          C1-C2-C3-C4 69°; C5-C6-O7-C8 -71°; C6-C9-C10-N11 -82°; C9-C10-N11-H32 -66°; C9-C12-O13-C14 -68°; C2 on C3 equatorial; O7 on C6 equatorial; C10 on C9 axial; O13 on C12 equatorial; hydrogen bond N11-H···O7 2.24 Å     3.28
5          C1-C2-C3-C4 -65°; C5-C6-O7-C8 -70°; C6-C9-C10-N11 48°; C9-C10-N11-H32 -80°; C9-C12-O13-C14 -68°; C2 on C3 equatorial; O7 on C6 equatorial; C10 on C9 axial; O13 on C12 equatorial                                      10.13